**Calculated bond dissociation enthalpies (gas phase, 298.15 K, ±0.6 kcal/mol)**

Sc1nc2ccc(Cc3ccccc3)cc2[nH]1:

{"bond": "C-H", "radicals_formed": "Sc1nc2[c]cc(Cc3ccccc3)cc2[nH]1 + [H] (hydrogen atom)", "bond_dissociation_enthalpy_kcal_per_mol": 114.5}
{"bond": "C-H", "radicals_formed": "Sc1nc2ccc(Cc3ccccc3)[c]c2[nH]1 + [H] (hydrogen atom)", "bond_dissociation_enthalpy_kcal_per_mol": 113.7}
{"bond": "C-H", "radicals_formed": "Sc1nc2c[c]c(Cc3ccccc3)cc2[nH]1 + [H] (hydrogen atom)", "bond_dissociation_enthalpy_kcal_per_mol": 113.0}
{"bond": "C-H", "radicals_formed": "Sc1nc2ccc(Cc3cc[c]cc3)cc2[nH]1 + [H] (hydrogen atom)", "bond_dissociation_enthalpy_kcal_per_mol": 112.9}
{"bond": "C-H", "radicals_formed": "Sc1nc2ccc(Cc3[c]cccc3)cc2[nH]1 + [H] (hydrogen atom)", "bond_dissociation_enthalpy_kcal_per_mol": 112.5}
{"bond": "C-H", "radicals_formed": "Sc1nc2ccc(Cc3c[c]ccc3)cc2[nH]1 + [H] (hydrogen atom)", "bond_dissociation_enthalpy_kcal_per_mol": 112.4}
{"bond": "N-H", "radicals_formed": "SC1=Nc2ccc(Cc3ccccc3)cc2[N]1 + [H] (hydrogen atom)", "bond_dissociation_enthalpy_kcal_per_mol": 92.0}
{"bond": "C-S", "radicals_formed": "[SH] (sulfanyl radical) + [c]1nc2ccc(Cc3ccccc3)cc2[nH]1", "bond_dissociation_enthalpy_kcal_per_mol": 91.6}
{"bond": "C-C", "radicals_formed": "Sc1nc2cc[c]cc2[nH]1 + [CH2]c1ccccc1 (benzyl radical)", "bond_dissociation_enthalpy_kcal_per_mol": 91.0}
{"bond": "C-C", "radicals_formed": "[CH2]c1ccc2nc(S)[nH]c2c1 + [c]1ccccc1 (phenyl radical)", "bond_dissociation_enthalpy_kcal_per_mol": 90.0}
{"bond": "C-H", "radicals_formed": "Sc1nc2ccc([CH]c3ccccc3)cc2[nH]1 + [H] (hydrogen atom)", "bond_dissociation_enthalpy_kcal_per_mol": 82.4}
{"bond": "S-H", "radicals_formed": "[S]c1nc2ccc(Cc3ccccc3)cc2[nH]1 + [H] (hydrogen atom)", "bond_dissociation_enthalpy_kcal_per_mol": 77.7}

Sc1nc2ccccc2[nH]1:

{"bond": "C-H", "radicals_formed": "Sc1nc2[c]cccc2[nH]1 + [H] (hydrogen atom)", "bond_dissociation_enthalpy_kcal_per_mol": 114.6}
{"bond": "C-H", "radicals_formed": "Sc1nc2ccc[c]c2[nH]1 + [H] (hydrogen atom)", "bond_dissociation_enthalpy_kcal_per_mol": 113.6}
{"bond": "C-H", "radicals_formed": "Sc1nc2cc[c]cc2[nH]1 + [H] (hydrogen atom)", "bond_dissociation_enthalpy_kcal_per_mol": 113.2}
{"bond": "C-H", "radicals_formed": "Sc1nc2c[c]ccc2[nH]1 + [H] (hydrogen atom)", "bond_dissociation_enthalpy_kcal_per_mol": 113.1}
{"bond": "N-H", "radicals_formed": "SC1=Nc2ccccc2[N]1 + [H] (hydrogen atom)", "bond_dissociation_enthalpy_kcal_per_mol": 93.7}
{"bond": "C-S", "radicals_formed": "[SH] (sulfanyl radical) + [c]1nc2ccccc2[nH]1", "bond_dissociation_enthalpy_kcal_per_mol": 91.7}
{"bond": "S-H", "radicals_formed": "[S]c1nc2ccccc2[nH]1 + [H] (hydrogen atom)", "bond_dissociation_enthalpy_kcal_per_mol": 78.9}

c1cc2nc(C3CC3)[nH]c2cc1C1CC1:

{"bond": "C-C", "radicals_formed": "[c]1nc2ccc(C3CC3)cc2[nH]1 + [CH]1CC1", "bond_dissociation_enthalpy_kcal_per_mol": 119.6}
{"bond": "C-H", "radicals_formed": "[c]1cc(C2CC2)cc2[nH]c(C3CC3)nc12 + [H] (hydrogen atom)", "bond_dissociation_enthalpy_kcal_per_mol": 114.2}
{"bond": "C-H", "radicals_formed": "[c]1c(C2CC2)ccc2nc(C3CC3)[nH]c12 + [H] (hydrogen atom)", "bond_dissociation_enthalpy_kcal_per_mol": 113.5}
{"bond": "C-C", "radicals_formed": "[c]1ccc2nc(C3CC3)[nH]c2c1 + [CH]1CC1", "bond_dissociation_enthalpy_kcal_per_mol": 112.5}
{"bond": "C-H", "radicals_formed": "[c]1cc2nc(C3CC3)[nH]c2cc1C1CC1 + [H] (hydrogen atom)", "bond_dissociation_enthalpy_kcal_per_mol": 112.3}
{"bond": "C-H", "radicals_formed": "[CH]1CC1c1nc2ccc(C3CC3)cc2[nH]1 + [H] (hydrogen atom)", "bond_dissociation_enthalpy_kcal_per_mol": 109.7}
{"bond": "C-H", "radicals_formed": "[CH]1CC1c1ccc2nc(C3CC3)[nH]c2c1 + [H] (hydrogen atom)", "bond_dissociation_enthalpy_kcal_per_mol": 107.9}
{"bond": "C-H", "radicals_formed": "c1cc2nc([C]3CC3)[nH]c2cc1C1CC1 + [H] (hydrogen atom)", "bond_dissociation_enthalpy_kcal_per_mol": 100.1}
{"bond": "C-H", "radicals_formed": "c1cc2nc(C3CC3)[nH]c2cc1[C]1CC1 + [H] (hydrogen atom)", "bond_dissociation_enthalpy_kcal_per_mol": 97.0}
{"bond": "N-H", "radicals_formed": "c1cc2c(cc1C1CC1)[N]C(C1CC1)=N2 + [H] (hydrogen atom)", "bond_dissociation_enthalpy_kcal_per_mol": 93.9}

c1ccc(-c2nc3ccccc3[nH]2)cc1:

{"bond": "C-C", "radicals_formed": "[c]1ccccc1 (phenyl radical) + [c]1nc2ccccc2[nH]1", "bond_dissociation_enthalpy_kcal_per_mol": 124.2}
{"bond": "C-H", "radicals_formed": "[c]1cccc2[nH]c(-c3ccccc3)nc12 + [H] (hydrogen atom)", "bond_dissociation_enthalpy_kcal_per_mol": 114.5}
{"bond": "C-H", "radicals_formed": "[c]1cccc2nc(-c3ccccc3)[nH]c12 + [H] (hydrogen atom)", "bond_dissociation_enthalpy_kcal_per_mol": 113.4}
{"bond": "C-H", "radicals_formed": "[c]1ccc2nc(-c3ccccc3)[nH]c2c1 + [H] (hydrogen atom)", "bond_dissociation_enthalpy_kcal_per_mol": 113.1}
{"bond": "C-H", "radicals_formed": "[c]1ccc2[nH]c(-c3ccccc3)nc2c1 + [H] (hydrogen atom)", "bond_dissociation_enthalpy_kcal_per_mol": 113.1}
{"bond": "C-H", "radicals_formed": "[c]1ccc(-c2nc3ccccc3[nH]2)cc1 + [H] (hydrogen atom)", "bond_dissociation_enthalpy_kcal_per_mol": 113.0}
{"bond": "C-H", "radicals_formed": "[c]1cccc(-c2nc3ccccc3[nH]2)c1 + [H] (hydrogen atom)", "bond_dissociation_enthalpy_kcal_per_mol": 112.8}
{"bond": "C-H", "radicals_formed": "[c]1ccccc1-c1nc2ccccc2[nH]1 + [H] (hydrogen atom)", "bond_dissociation_enthalpy_kcal_per_mol": 111.3}
{"bond": "N-H", "radicals_formed": "c1ccc(C2=Nc3ccccc3[N]2)cc1 + [H] (hydrogen atom)", "bond_dissociation_enthalpy_kcal_per_mol": 95.5}

c1ccc(Cc2ccc3nc[nH]c3c2)cc1:

{"bond": "C-H", "radicals_formed": "[c]1nc2ccc(Cc3ccccc3)cc2[nH]1 + [H] (hydrogen atom)", "bond_dissociation_enthalpy_kcal_per_mol": 115.7}
{"bond": "C-H", "radicals_formed": "[c]1cc(Cc2ccccc2)cc2[nH]cnc12 + [H] (hydrogen atom)", "bond_dissociation_enthalpy_kcal_per_mol": 114.3}
{"bond": "C-H", "radicals_formed": "[c]1c(Cc2ccccc2)ccc2nc[nH]c12 + [H] (hydrogen atom)", "bond_dissociation_enthalpy_kcal_per_mol": 113.5}
{"bond": "C-H", "radicals_formed": "[c]1cc2nc[nH]c2cc1Cc1ccccc1 + [H] (hydrogen atom)", "bond_dissociation_enthalpy_kcal_per_mol": 112.9}
{"bond": "C-H", "radicals_formed": "[c]1ccc(Cc2ccc3nc[nH]c3c2)cc1 + [H] (hydrogen atom)", "bond_dissociation_enthalpy_kcal_per_mol": 112.8}
{"bond": "C-H", "radicals_formed": "[c]1ccccc1Cc1ccc2nc[nH]c2c1 + [H] (hydrogen atom)", "bond_dissociation_enthalpy_kcal_per_mol": 112.7}
{"bond": "C-H", "radicals_formed": "[c]1cccc(Cc2ccc3nc[nH]c3c2)c1 + [H] (hydrogen atom)", "bond_dissociation_enthalpy_kcal_per_mol": 112.5}
{"bond": "N-H", "radicals_formed": "C1=Nc2ccc(Cc3ccccc3)cc2[N]1 + [H] (hydrogen atom)", "bond_dissociation_enthalpy_kcal_per_mol": 99.8}
{"bond": "C-C", "radicals_formed": "[CH2]c1ccccc1 (benzyl radical) + [c]1ccc2nc[nH]c2c1", "bond_dissociation_enthalpy_kcal_per_mol": 91.0}
{"bond": "C-C", "radicals_formed": "[c]1ccccc1 (phenyl radical) + [CH2]c1ccc2nc[nH]c2c1", "bond_dissociation_enthalpy_kcal_per_mol": 90.3}
{"bond": "C-H", "radicals_formed": "[CH](c1ccccc1)c1ccc2nc[nH]c2c1 + [H] (hydrogen atom)", "bond_dissociation_enthalpy_kcal_per_mol": 82.7}

c1ccc2[nH]c(C3CC3)nc2c1:

{"bond": "C-C", "radicals_formed": "[c]1nc2ccccc2[nH]1 + [CH]1CC1", "bond_dissociation_enthalpy_kcal_per_mol": 118.2}
{"bond": "C-H", "radicals_formed": "[c]1cccc2nc(C3CC3)[nH]c12 + [H] (hydrogen atom)", "bond_dissociation_enthalpy_kcal_per_mol": 113.3}
{"bond": "C-H", "radicals_formed": "[c]1ccc2[nH]c(C3CC3)nc2c1 + [H] (hydrogen atom)", "bond_dissociation_enthalpy_kcal_per_mol": 113.0}
{"bond": "C-H", "radicals_formed": "[c]1cccc2[nH]c(C3CC3)nc12 + [H] (hydrogen atom)", "bond_dissociation_enthalpy_kcal_per_mol": 112.9}
{"bond": "C-H", "radicals_formed": "[c]1ccc2nc(C3CC3)[nH]c2c1 + [H] (hydrogen atom)", "bond_dissociation_enthalpy_kcal_per_mol": 111.6}
{"bond": "C-H", "radicals_formed": "[CH]1CC1c1nc2ccccc2[nH]1 + [H] (hydrogen atom)", "bond_dissociation_enthalpy_kcal_per_mol": 107.4}
{"bond": "C-H", "radicals_formed": "c1ccc2[nH]c([C]3CC3)nc2c1 + [H] (hydrogen atom)", "bond_dissociation_enthalpy_kcal_per_mol": 99.0}
{"bond": "N-H", "radicals_formed": "c1ccc2c(c1)[N]C(C1CC1)=N2 + [H] (hydrogen atom)", "bond_dissociation_enthalpy_kcal_per_mol": 95.3}

c1ccc2[nH]cnc2c1:

{"bond": "C-H", "radicals_formed": "[c]1nc2ccccc2[nH]1 + [H] (hydrogen atom)", "bond_dissociation_enthalpy_kcal_per_mol": 115.7}
{"bond": "C-H", "radicals_formed": "[c]1cccc2[nH]cnc12 + [H] (hydrogen atom)", "bond_dissociation_enthalpy_kcal_per_mol": 114.5}
{"bond": "C-H", "radicals_formed": "[c]1cccc2nc[nH]c12 + [H] (hydrogen atom)", "bond_dissociation_enthalpy_kcal_per_mol": 113.4}
{"bond": "C-H", "radicals_formed": "[c]1ccc2nc[nH]c2c1 + [H] (hydrogen atom)", "bond_dissociation_enthalpy_kcal_per_mol": 113.1}
{"bond": "C-H", "radicals_formed": "[c]1ccc2[nH]cnc2c1 + [H] (hydrogen atom)", "bond_dissociation_enthalpy_kcal_per_mol": 113.1}
{"bond": "N-H", "radicals_formed": "C1=Nc2ccccc2[N]1 + [H] (hydrogen atom)", "bond_dissociation_enthalpy_kcal_per_mol": 100.1}

c1nc2ccc(C3CC3)cc2[nH]1:

{"bond": "C-H", "radicals_formed": "[c]1nc2ccc(C3CC3)cc2[nH]1 + [H] (hydrogen atom)", "bond_dissociation_enthalpy_kcal_per_mol": 115.7}
{"bond": "C-H", "radicals_formed": "[c]1cc(C2CC2)cc2[nH]cnc12 + [H] (hydrogen atom)", "bond_dissociation_enthalpy_kcal_per_mol": 114.3}
{"bond": "C-H", "radicals_formed": "[c]1c(C2CC2)ccc2nc[nH]c12 + [H] (hydrogen atom)", "bond_dissociation_enthalpy_kcal_per_mol": 113.2}
{"bond": "C-C", "radicals_formed": "[c]1ccc2nc[nH]c2c1 + [CH]1CC1", "bond_dissociation_enthalpy_kcal_per_mol": 112.6}
{"bond": "C-H", "radicals_formed": "[c]1cc2nc[nH]c2cc1C1CC1 + [H] (hydrogen atom)", "bond_dissociation_enthalpy_kcal_per_mol": 112.4}
{"bond": "C-H", "radicals_formed": "[CH]1CC1c1ccc2nc[nH]c2c1 + [H] (hydrogen atom)", "bond_dissociation_enthalpy_kcal_per_mol": 108.0}
{"bond": "C-H", "radicals_formed": "c1nc2ccc([C]3CC3)cc2[nH]1 + [H] (hydrogen atom)", "bond_dissociation_enthalpy_kcal_per_mol": 97.1}
{"bond": "N-H", "radicals_formed": "C1=Nc2ccc(C3CC3)cc2[N]1 + [H] (hydrogen atom)", "bond_dissociation_enthalpy_kcal_per_mol": 97.0}